**Calculated electron affinities of radicals (gas phase, 298.15 K, from a machine-learned potential, ±0.5 kcal/mol)**

| radical | anion | electron affinity (kcal/mol) |
| --- | --- | --- |
| [O]Cc1ccc2c(Cl)c[nH]c2c1 | [O-]Cc1ccc2c(Cl)c[nH]c2c1 | 52.0 |
| OCc1ccc2c(c1)[N]C=C2Cl | OCc1ccc2c(Cl)c[n-]c2c1 | 64.4 |